## Reaction energies (computed, gas phase, 298.15 K, machine-learned potential, ±1 kcal/mol)

| reaction | reaction enthalpy (kcal/mol) | Gibbs energy of reaction (kcal/mol) | log10 K |
| --- | --- | --- | --- |
| COc1ccc(CSC(=O)CC(C)(C)C)cc1 + ClCl = COc1ccc(CSC(=O)CC(C)(C)C)c(Cl)c1 + Cl | -28.2 | -27.8 | 20.4 |